Reaction enthalpies from bond strengths (computed, isolated molecules, 298.15 K, bond dissociation enthalpies in kJ/mol, machine-learned potential, ±2 kJ/mol)

C=CC=CC(=O)CO + hydrogen fluoride, F → O=C(C=CF)CO + ethylene, C=C
Broken: C-C in C=CC=CC(=O)CO 489, F-H in hydrogen fluoride, F 570
Formed: C-F in O=C(C=CF)CO 517, C-H in ethylene, C=C 462
ΔH = 1059 - 979 = 80 kJ/mol